# Reaction enthalpies from bond strengths (calculated, isolated molecules, 298.15 K, bond dissociation enthalpies in kJ/mol, ±2 kJ/mol)

CC#CBCc1cccs1 + Cl -> CC#CBCc1ccc(Cl)s1 + [H][H]
Broken: C-H in CC#CBCc1cccs1 492, Cl-H in Cl 431
Formed: C-Cl in CC#CBCc1ccc(Cl)s1 412, H-H in [H][H] 435
ΔH = 923 - 847 = 76 kJ/mol

CC#CCBC#N + N -> N#CN + BCC#CC
Broken: C-B in CC#CCBC#N 581, N-H in N 449
Formed: C-N in N#CN 489, B-H in BCC#CC 446
ΔH = 1030 - 935 = 95 kJ/mol

CC#CCBC(F)F + F -> CC#CF + CBC(F)F
Broken: C-C in CC#CCBC(F)F 483, F-H in F 570
Formed: C-F in CC#CF 538, C-H in CBC(F)F 396
ΔH = 1053 - 934 = 119 kJ/mol

CC(=O)BCF + C -> CC + O=CBCF
Broken: C-C in CC(=O)BCF 224, C-H in C 438
Formed: C-C in CC 377, C-H in O=CBCF 237
ΔH = 662 - 614 = 48 kJ/mol